Distorted molecules: calculated positions (nm) and forces (kJ/mol/nm, ±9); atoms in the order of the SMILES, hydrogens last

**CS/C=N\C[N+](=O)[O-]**

Energy above the relaxed shape: 998.9 kJ/mol

atom  x (nm)   y (nm)   z (nm)   Fx (kJ/mol/nm)  Fy (kJ/mol/nm)  Fz (kJ/mol/nm)
C1    -0.0789  -0.2276  -0.1617  13185           -7648           12412
S2    0.0274   -0.1068  -0.0916  2903            -1926           -2630
C3    -0.0737  -0.0205  -0.0013  -2540           -532            414
N4    -0.0453  0.0790   0.0627   363             4594            4338
C5    0.0931   0.1167   0.0957   -11248          20954           -15105
N6    0.1007   0.2508   0.1412   6354            -17491          16174
O7    0.1296   0.2323   0.2848   66              -195            -3847
O8    0.0689   0.3453   0.1135   -6154           17428           -8565
H9    -0.1259  -0.2947  -0.0722  1225            1326            -2056
H10   -0.1413  -0.2128  -0.2144  -13995          4899            -11479
H11   -0.0125  -0.2955  -0.2250  -492            613             1213
H12   -0.1750  -0.0507  0.0105   -993            -410            -567
H13   0.1196   0.1556   -0.0301  485             -1712           2499
H14   0.1222   0.0447   0.1136   10840           -19900          7201

**OCc1cccc(-c2cccs2)c1**

Energy above the relaxed shape: 30.1 kJ/mol

atom  x (nm)   y (nm)   z (nm)   Fx (kJ/mol/nm)  Fy (kJ/mol/nm)  Fz (kJ/mol/nm)
O1    0.3024   0.3120   -0.0036  -1508           1796            941
C2    0.1611   0.2935   -0.0174  155             -477            -1678
C3    0.1125   0.1618   0.0354   254             -578            1764
C4    0.1507   0.1240   0.1694   -235            793             -1648
C5    0.1041   0.0057   0.2210   -205            -613            532
C6    0.0197   -0.0777  0.1479   -230            -313            -453
C7    -0.0186  -0.0418  0.0183   -825            -885            -331
C8    -0.1120  -0.1286  -0.0620  1514            1084            299
C9    -0.2047  -0.2130  -0.0126  -1423           -944            -55
C10   -0.2786  -0.2827  -0.1165  2552            2002            -148
C11   -0.2308  -0.2481  -0.2402  -488            -426            -378
S12   -0.1056  -0.1329  -0.2365  44              58              780
C13   0.0276   0.0768   -0.0361  914             765             769
H14   0.3448   0.2374   -0.0371  935             -1780           -816
H15   0.1132   0.3762   0.0321   -11             275             288
H16   0.1315   0.2984   -0.1260  270             118             811
H17   0.2159   0.1897   0.2264   -133            -161            -131
H18   0.1317   -0.0244  0.3212   40              40              -18
H19   -0.0158  -0.1735  0.1866   219             381             67
H20   -0.2266  -0.2230  0.0940   137             40              -441
H21   -0.3523  -0.3520  -0.1017  -1655           -1477           411
H22   -0.2616  -0.2862  -0.3371  -53             69              299
H23   -0.0027  0.1056   -0.1334  -267            234             -862

**N=C(CCCl)OCc1ccc(F)cc1**

Energy above the relaxed shape: 36.6 kJ/mol

atom  x (nm)   y (nm)   z (nm)   Fx (kJ/mol/nm)  Fy (kJ/mol/nm)  Fz (kJ/mol/nm)
N1    -0.1887  -0.2113  -0.1375  -1439           -2404           -1135
C2    -0.1654  -0.0892  -0.1407  -137            925             -757
C3    -0.2179  0.0105   -0.2422  -807            827             1325
C4    -0.1087  0.0977   -0.2980  -96             -916            -770
Cl5   0.0061   -0.0048  -0.3899  161             22              -71
O6    -0.0847  -0.0332  -0.0505  263             1128            -15
C7    -0.0278  -0.1185  0.0475   -247            116             898
C8    0.0668   -0.0404  0.1340   981             531             -1561
C9    0.0286   0.0124   0.2535   -1388           137             737
C10   0.1112   0.0938   0.3274   1386            799             674
C11   0.2396   0.1205   0.2772   -1487           -206            1032
F12   0.3258   0.1923   0.3485   163             320             302
C13   0.2802   0.0707   0.1571   2130            549             -374
C14   0.1964   -0.0055  0.0844   -2423           -1968           -706
H15   -0.2525  -0.2430  -0.2167  1125            715             1349
H16   -0.2886  0.0810   -0.1881  599             -758            -478
H17   -0.2765  -0.0425  -0.3181  336             181             56
H18   -0.0517  0.1462   -0.2228  314             333             656
H19   -0.1471  0.1685   -0.3682  -210            418             -311
H20   0.0246   -0.1974  0.0009   491             -873            -733
H21   -0.1089  -0.1642  0.1039   38              53              188
H22   -0.0732  -0.0045  0.2890   275             -94             -3
H23   0.0818   0.1351   0.4245   92              -169            -456
H24   0.3829   0.0893   0.1243   -449            51              82
H25   0.2219   -0.0507  -0.0110  327             283             73

**C=C(C)[C@@H](CO)CCC#N**

Energy above the relaxed shape: 212.4 kJ/mol

atom  x (nm)   y (nm)   z (nm)   Fx (kJ/mol/nm)  Fy (kJ/mol/nm)  Fz (kJ/mol/nm)
C1    -0.1948  0.1250   0.0335   221             -190            -531
C2    -0.0703  0.0783   0.0476   726             491             2647
C3    -0.0012  0.0780   0.1810   -551            311             921
C4    0.0282   0.0316   -0.0471  -6814           -498            -8261
C5    0.1123   0.1322   -0.1131  2046            1016            1059
O6    0.0547   0.2558   -0.1500  -229            -499            193
C7    0.0738   -0.1065  -0.0484  1736            -1075           1670
C8    -0.0291  -0.2149  -0.0161  -144            287             11
C9    0.0341   -0.3443  0.0089   80              69              -20
N10   0.0868   -0.4454  0.0284   -23             2               -4
H11   -0.2502  0.1639   0.1179   104             -71             40
H12   -0.2441  0.1245   -0.0627  37              -9              -55
H13   0.0207   -0.0236  0.2143   -10             -9              -12
H14   0.0942   0.1308   0.1766   7               32              -27
H15   -0.0631  0.1256   0.2566   79              -5              202
H16   -0.0623  0.0196   -0.1560  1713            246             2097
H17   0.1853   0.1454   -0.0324  880             811             -250
H18   0.1662   0.0965   -0.2008  -244            -261            154
H19   -0.0090  0.2795   -0.0821  -57             34              -20
H20   0.1295   -0.1356  -0.1375  -116            366             -22
H21   0.1461   -0.0997  0.0330   581             -1103           241
H22   -0.0875  -0.1876  0.0719   -14             -11             -7
H23   -0.0994  -0.2261  -0.0987  -7              66              -22

**C=C(CO/C=C\CCO)B(O)O**

Energy above the relaxed shape: 44.2 kJ/mol

atom  x (nm)   y (nm)   z (nm)   Fx (kJ/mol/nm)  Fy (kJ/mol/nm)  Fz (kJ/mol/nm)
C1    0.1857   0.1894   -0.2655  -16             4               -9
C2    0.0987   0.1030   -0.2119  11              3               1
C3    0.1501   -0.0150  -0.1348  0               -8              -3
O4    0.0732   -0.0297  -0.0146  4               -3              -6
C5    0.1036   -0.1416  0.0579   24              -11             -18
C6    0.0607   -0.1575  0.1829   -6              -13             37
C7    -0.0225  -0.0571  0.2565   6               -28             -51
C8    -0.1703  -0.0903  0.2481   103             95              57
O9    -0.2405  0.0063   0.3247   8585            1289            761
B10   -0.0561  0.1233   -0.2309  -7              11              -3
O11   -0.1478  0.0587   -0.1540  -6              12              -25
O12   -0.0989  0.2094   -0.3274  4               -7              11
H13   0.2927   0.1795   -0.2509  9               -5              2
H14   0.1512   0.2720   -0.3261  -1              -4              11
H15   0.2556   -0.0027  -0.1091  0               5               1
H16   0.1392   -0.1066  -0.1938  -2              -3              -1
H17   0.1632   -0.2159  0.0063   -8              9               3
H18   0.0860   -0.2509  0.2313   -4              19              -8
H19   -0.0069  0.0424   0.2149   -4              -2              9
H20   0.0060   -0.0540  0.3616   -6              -2              5
H21   -0.1883  -0.1911  0.2868   -12             2               9
H22   -0.2026  -0.0882  0.1435   -15             13              17
H23   -0.3232  -0.0076  0.3163   -8662           -1369           -814
H24   -0.1033  0.0090   -0.0843  12              -8              24
H25   -0.1944  0.2176   -0.3264  -6              0               -8

**CC(=O)N[C@@H](O)[C@H](O)CCC#N**

Energy above the relaxed shape: 41.4 kJ/mol

atom  x (nm)   y (nm)   z (nm)   Fx (kJ/mol/nm)  Fy (kJ/mol/nm)  Fz (kJ/mol/nm)
C1    -0.3650  -0.0457  -0.0949  -338            -183            232
C2    -0.2150  -0.0352  -0.0879  -4527           -3706           5824
O3    -0.1569  0.0162   -0.1698  4910            4316            -6892
N4    -0.1571  -0.0902  0.0216   99              -417            887
C5    -0.0140  -0.1117  0.0409   -219            47              4
O6    0.0340   -0.2194  -0.0342  64              -38             -43
C7    0.0707   0.0139   0.0130   -31             -53             99
O8    0.1075   0.0186   -0.1233  -155            47              -134
C9    0.1992   0.0087   0.0936   -6              27              -40
C10   0.2890   0.1293   0.0657   -2              1               51
C11   0.2255   0.2541   0.1082   -11             24              3
N12   0.1720   0.3503   0.1435   12              -24             -8
H13   -0.4102  -0.0747  -0.0004  -79             -2              -11
H14   -0.4049  0.0500   -0.1270  5               17              10
H15   -0.3903  -0.1198  -0.1706  -1              -3              14
H16   -0.2176  -0.1434  0.0816   62              -13             12
H17   -0.0042  -0.1386  0.1461   16              7               -8
H18   0.0731   -0.1801  -0.1134  17              -28             1
H19   0.0127   0.1025   0.0405   13              -7              0
H20   0.0240   0.0334   -0.1713  153             -5              36
H21   0.1754   0.0042   0.1999   -4              1               0
H22   0.2534   -0.0821  0.0672   9               -13             -1
H23   0.3837   0.1194   0.1185   2               3               -7
H24   0.3099   0.1357   -0.0408  10              3               -29

**CC(=O)O/C=C/[C@@H](C=O)[C@H]1CO1**

Energy above the relaxed shape: 725.3 kJ/mol

atom  x (nm)   y (nm)   z (nm)   Fx (kJ/mol/nm)  Fy (kJ/mol/nm)  Fz (kJ/mol/nm)
C1    -0.2120  0.3778   0.1140   -410            -3720           -4695
C2    -0.1061  0.2548   0.1304   -2106           4395            -645
O3    -0.0209  0.2792   0.2082   2396            -1450           1630
O4    -0.1203  0.1571   0.0429   21              -2614           161
C5    -0.0384  0.0315   0.0630   940             6275            1866
C6    -0.0417  -0.0574  -0.0278  -4364           -1897           -2921
C7    0.0448   -0.1763  -0.0294  -1814           1408            5187
C8    -0.0445  -0.3008  -0.0119  9308            -1995           -951
O9    -0.1559  -0.3230  -0.0118  -5685           -1              197
C10   0.1305   -0.1628  -0.1440  4491            1537            6657
C11   0.2784   -0.1113  -0.1199  -6294           697             -14263
O12   0.2447   -0.2338  -0.1325  2004            -7794           29
H13   -0.1964  0.4653   0.1783   150             -598            -441
H14   -0.3092  0.3185   0.1257   791             1569            -108
H15   -0.2017  0.3953   -0.0242  -502            28              4251
H16   0.0460   0.0648   0.1273   -701            -1001           -86
H17   -0.1454  -0.0592  -0.0962  2951            126             1443
H18   0.1096   -0.1742  0.0983   -1406           -200            -3943
H19   0.0406   -0.3895  -0.0082  -1790           967             195
H20   0.0976   -0.1755  -0.2310  -3100           67              -6789
H21   0.3235   -0.0654  -0.2181  -762            -589            1543
H22   0.3221   -0.0807  -0.0513  5882            4787            11684

**C=C(C#N)/C=C\OC(C)=O**

Energy above the relaxed shape: 290.6 kJ/mol

atom  x (nm)   y (nm)   z (nm)   Fx (kJ/mol/nm)  Fy (kJ/mol/nm)  Fz (kJ/mol/nm)
C1    -0.1591  0.2938   0.0201   -1827           6836            339
C2    -0.0997  0.1839   0.0099   5830            -5944           3368
C3    -0.0152  0.1472   0.1399   -4383           2738            -8906
N4    0.0140   0.1064   0.2376   2627            -2686           7070
C5    -0.0834  0.0893   -0.1018  -4206           6043            -1835
C6    -0.0315  -0.0268  -0.1168  -139            840             -822
O7    0.0381   -0.0773  -0.0172  83              -475            652
C8    0.0845   -0.1957  -0.0406  2630            -6930           -3682
C9    0.1581   -0.2537  0.0756   -2123           -3635           73
O10   0.0840   -0.2673  -0.1497  -957            3969            3688
H11   -0.1986  0.3318   -0.0728  -741            187             37
H12   -0.1447  0.3751   0.1038   -459            -2164           -1510
H13   -0.1397  0.1444   -0.1936  1341            -1879           1725
H14   -0.0374  -0.0656  -0.2132  400             -1482           -982
H15   0.2165   -0.3571  0.0538   -1900           2441            362
H16   0.2264   -0.1851  0.1004   2682            2499            1281
H17   0.0828   -0.2571  0.1613   1141            -360            -860